Geometry (computed, isolated molecules, Å, at the energy minimum)

COc1ccc(-c2ccc(NC(C)=O)o2)cc1, C13H13NO3

Rotational constants (GHz): 1.686, 0.167, 0.152

30
COc1ccc(-c2ccc(NC(C)=O)o2)cc1
H -1.405 -3.656 -5.111
C 1.739 -0.724 -2.417
C 0.675 0.534 0.891
O -0.095 -0.502 -1.144
H 3.085 0.203 -0.877
C 0.966 0.008 -0.431
H -1.239 2.488 6.229
C 2.099 -0.109 -1.173
H -1.687 1.023 5.328
H 2.362 -0.977 -3.253
N -0.559 -1.478 -3.160
C 0.140 1.555 3.449
H -1.480 -2.236 -6.147
C 1.440 1.581 2.936
C -0.889 1.020 2.684
C -1.317 2.046 5.241
H -2.010 2.632 4.634
O 0.816 -1.990 -4.885
H -2.442 -2.294 -4.654
H -1.902 0.988 3.054
C 0.403 -0.932 -2.328
H -1.497 -1.496 -2.803
C -1.496 -2.571 -5.114
C -0.299 -1.990 -4.405
H 2.229 2.000 3.544
H -1.421 0.102 0.826
C -0.615 0.516 1.414
C 1.701 1.078 1.678
O -0.013 2.073 4.697
H 2.712 1.106 1.297

COc1ccc(-c2ccc(S)o2)cc1, C11H10O2S

Rotational constants (GHz): 2.305, 0.240, 0.218

24
COc1ccc(-c2ccc(S)o2)cc1
C -2.547 3.539 1.461
O 1.709 -1.691 -1.434
H 0.645 -2.861 1.427
C -0.495 -0.077 1.032
C 0.993 -1.552 -0.284
C 1.099 -2.687 0.468
H 0.984 0.582 -1.934
H -0.582 -0.851 1.782
C -1.179 1.119 1.221
H -1.981 3.502 2.394
H 2.222 -4.582 -0.002
H -2.968 4.531 1.334
C 0.380 0.731 -1.051
C -1.081 2.125 0.263
H -0.233 2.714 -1.606
O -1.707 3.327 0.343
C 0.289 -0.292 -0.098
C -0.295 1.923 -0.873
S 3.321 -3.392 -2.721
H -3.351 2.803 1.494
C 2.263 -2.942 -1.418
H 2.370 -3.631 -3.635
C 1.921 -3.586 -0.271
H -1.778 1.250 2.109

COc1ccc(-c2ccc([N+](=O)[O-])o2)cc1, C11H9NO4

Rotational constants (GHz): 1.714, 0.219, 0.195

25
COc1ccc(-c2ccc([N+](=O)[O-])o2)cc1
O 0.852 -3.776 4.384
H -1.594 -0.360 0.587
C -0.609 1.675 -1.930
C -2.412 2.745 -3.020
H 2.971 -2.729 2.944
H 2.361 0.499 -0.815
C 1.004 -0.932 1.013
O 0.121 -1.559 1.840
O -1.018 2.523 -2.903
C 2.283 -1.306 1.331
C 0.773 1.483 -1.834
N 0.158 -3.090 3.641
O -1.061 -3.013 3.666
C -1.461 1.008 -1.054
H 3.182 -0.971 0.846
H -2.534 3.445 -3.839
C -0.929 0.156 -0.090
H -2.818 3.178 -2.106
C 2.188 -2.217 2.416
C 1.291 0.637 -0.876
C 0.445 -0.042 0.011
H 1.418 2.011 -2.522
H -2.939 1.818 -3.251
H -2.530 1.138 -1.107
C 0.859 -2.320 2.667

COc1ccc(C(C)(C)C)o1, C9H14O2

Rotational constants (GHz): 2.616, 0.628, 0.571

25
COc1ccc(C(C)(C)C)o1
H 2.323 0.178 1.922
C -1.898 -0.150 1.107
H 1.268 -0.832 -2.131
O -2.895 0.524 -1.065
H 3.515 -0.536 0.834
C -0.500 -0.346 1.399
H 1.582 -2.110 -0.952
H -2.734 -0.261 1.771
H 2.178 -1.518 1.439
H 2.913 -1.105 -1.545
C 2.458 -0.522 1.097
H 1.915 2.019 0.230
C 1.634 -0.106 -0.117
C 0.188 -0.094 0.261
O -0.697 0.253 -0.741
H 1.472 1.615 -1.432
H -4.258 1.200 0.339
C 2.058 1.294 -0.571
C -4.190 0.489 -0.485
H -4.419 -0.513 -0.121
H 3.112 1.292 -0.853
H -0.075 -0.639 2.343
C -1.928 0.208 -0.201
C 1.861 -1.101 -1.259
H -4.883 0.764 -1.272

COc1ccc(C(C)=O)o1, C7H8O3

Rotational constants (GHz): 3.746, 0.766, 0.641

18
COc1ccc(C(C)=O)o1
H 3.412 0.840 -0.689
H -3.522 -0.662 2.216
C -0.741 0.834 -1.239
C -2.443 0.099 0.555
H 1.325 0.996 -2.122
O -3.431 0.574 0.026
H -2.116 -1.652 1.743
C 0.670 0.655 -1.343
C -1.136 0.235 -0.083
C -2.496 -0.639 1.866
O -0.039 -0.317 0.552
C 1.017 -0.048 -0.224
H 3.159 -0.700 -1.551
H -1.858 -0.146 2.599
O 2.163 -0.516 0.257
C 3.285 -0.236 -0.573
H 4.145 -0.659 -0.068
H -1.396 1.342 -1.923

COc1ccc(C(C)C)o1, C8H12O2

Rotational constants (GHz): 3.080, 0.747, 0.693

22
COc1ccc(C(C)C)o1
C 0.719 -3.419 1.657
H -0.224 -3.449 2.205
C -0.473 0.376 -0.403
H 1.021 3.002 -2.035
C -0.304 1.793 -0.822
H -1.134 2.627 1.005
H 0.886 1.324 -2.579
H 0.620 -3.988 0.732
O 1.090 -2.078 1.380
C 0.193 -1.431 0.632
H 1.833 1.714 -1.142
H -1.498 -2.710 0.120
H 1.514 -3.835 2.265
C -1.423 -0.564 -0.611
C -0.996 -1.762 0.068
H -2.326 -0.428 -1.180
H -1.192 2.035 -1.410
H -0.160 3.764 0.062
H 0.626 2.491 1.001
C 0.934 1.968 -1.702
O 0.538 -0.157 0.371
C -0.243 2.727 0.387